Computed forces (hartree/bohr, ±0.00018) and positions (bohr), distorted molecules. Atoms in the order of the SMILES, hydrogens last

**OC/C=C\C=C\C(F)F**

Energy above the relaxed shape: 0.0534 hartree

atom	Fx (hartree/bohr)	Fy (hartree/bohr)	Fz (hartree/bohr)	x (bohr)	y (bohr)	z (bohr)
O1	0.0015	0.0334	0.0440	0.938	-3.520	-5.674
C2	-0.1279	0.0879	-0.0499	1.534	-3.447	-2.815
C3	0.0187	0.0302	0.0237	2.827	-1.121	-2.124
C4	0.0187	0.0087	-0.0238	2.124	0.668	-0.389
C5	-0.0450	-0.0875	-0.0069	-0.211	0.839	0.931
C6	0.0558	0.0745	0.0116	-0.925	2.481	2.632
C7	-0.0065	-0.0915	0.0199	-3.329	2.534	3.962
F8	-0.0009	0.0066	-0.0092	-2.931	2.559	6.548
F9	-0.0317	0.0493	-0.0085	-4.654	4.465	3.340
H10	0.0096	-0.0264	-0.0036	0.190	-1.814	-5.896
H11	0.0303	0.0059	-0.0131	-0.397	-3.664	-1.825
H12	0.0733	-0.1092	0.0203	2.428	-4.975	-2.514
H13	-0.0050	-0.0033	-0.0013	4.694	-0.818	-2.944
H14	-0.0032	-0.0137	-0.0053	3.372	2.314	-0.054
H15	0.0259	0.0386	-0.0005	-1.563	-0.935	0.730
H16	-0.0349	-0.0368	-0.0019	0.466	4.225	2.958
H17	0.0210	0.0333	0.0044	-4.499	0.684	3.595

**CP(C)C[C@H](O)[C@@H](O)[S@@](C)=O**

Energy above the relaxed shape: 0.0187 hartree

atom	Fx (hartree/bohr)	Fy (hartree/bohr)	Fz (hartree/bohr)	x (bohr)	y (bohr)	z (bohr)
C1	-0.0349	-0.0165	0.0125	3.011	-6.138	0.003
P2	0.0156	0.0082	-0.0166	2.821	-2.750	0.707
C3	-0.0368	-0.0234	0.0108	3.269	-2.773	4.106
C4	-0.0038	-0.0505	-0.0097	-0.604	-2.265	0.468
C5	-0.0359	0.0634	0.0331	-1.381	0.335	0.771
O6	0.0255	-0.0499	-0.0085	-4.144	0.503	1.079
C7	0.0206	-0.0080	-0.0478	-0.740	2.060	-1.384
O8	0.0240	0.0048	0.0047	-2.316	1.586	-3.509
S9	-0.0232	0.0123	0.0033	-0.979	5.349	-0.398
C10	0.0026	-0.0303	-0.0132	-0.927	6.799	-3.502
O11	0.0222	-0.0019	-0.0056	-3.690	5.638	0.540
H12	0.0182	0.0103	-0.0120	1.567	-7.184	1.212
H13	0.0026	0.0061	0.0024	2.488	-6.566	-1.954
H14	0.0066	0.0028	0.0028	4.843	-6.965	0.347
H15	0.0148	-0.0016	0.0041	5.146	-3.363	4.539
H16	0.0162	0.0158	-0.0062	1.908	-4.208	4.950
H17	0.0025	0.0033	-0.0010	2.857	-0.961	4.970
H18	-0.0004	0.0001	-0.0038	-1.520	-3.380	1.963
H19	0.0052	0.0082	0.0147	-1.253	-3.060	-1.389
H20	-0.0009	-0.0121	-0.0082	-0.562	1.248	2.497
H21	-0.0026	0.0338	0.0041	-4.582	2.203	1.336
H22	-0.0147	0.0093	0.0102	1.243	1.688	-2.060
H23	-0.0229	-0.0059	0.0073	-3.847	1.026	-2.782
H24	0.0082	0.0068	0.0107	-2.433	5.914	-4.663
H25	-0.0069	0.0032	0.0066	0.907	6.388	-4.415
H26	-0.0016	0.0116	0.0053	-1.203	8.788	-3.308